Distorted molecules: calculated positions (Å), relaxed positions (Å), forces (meV/Å, ±9) and work on the way back, half of force times distance (meV); atoms in the order of the SMILES, hydrogens last

# CC(C)CN(C)/C=C\C#N

atom x y z x0 y0 z0 Fx Fy Fz work
C1 -1.242 1.401 -1.118 -1.121 1.431 -1.093 8950 882 2247 583
C2 -1.128 0.445 0.025 -1.119 0.410 0.037 -880 -2731 1131 51
C3 -2.103 0.809 1.162 -2.147 0.753 1.105 -3021 -6630 -2954 336
C4 0.245 0.263 0.711 0.258 0.302 0.689 824 1655 611 31
N5 1.327 -0.205 -0.185 1.297 -0.177 -0.212 -1343 9334 2411 118
C6 2.270 0.881 -0.657 2.276 0.787 -0.671 -672 -3802 -1889 190
C7 1.441 -1.358 -0.513 1.476 -1.486 -0.472 1040 -12689 -946 811
C8 0.751 -2.614 0.013 0.794 -2.584 -0.045 2994 3788 -2585 196
C9 -0.336 -2.636 0.840 -0.314 -2.621 0.838 -2567 -225 1770 -32
N10 -1.288 -2.689 1.541 -1.225 -2.693 1.555 1351 136 -915 36
H11 -0.853 2.386 -0.700 -0.869 2.425 -0.716 -1000 -588 -591 1
H12 -0.322 1.142 -1.800 -0.407 1.167 -1.872 -2242 321 321 88
H13 -2.120 1.480 -1.528 -2.107 1.490 -1.553 -4544 254 -2428 2
H14 -1.402 -0.603 -0.369 -1.368 -0.569 -0.377 214 1402 705 25
H15 -3.158 0.803 0.688 -3.140 0.849 0.669 1522 369 936 13
H16 -1.901 1.650 1.598 -1.902 1.704 1.585 1123 4980 2367 119
H17 -2.145 -0.032 1.925 -2.184 -0.023 1.870 173 1003 -833 24
H18 0.182 -0.324 1.686 0.207 -0.351 1.560 18 325 -1647 100
H19 0.656 1.268 1.019 0.566 1.289 1.042 -783 -693 -56 27
H20 2.908 1.128 0.123 2.907 1.132 0.153 876 916 1578 25
H21 1.718 1.692 -1.105 1.779 1.652 -1.109 112 154 -67 0
H22 2.896 0.266 -1.374 2.910 0.333 -1.427 -562 1468 295 37
H23 2.363 -1.648 -1.123 2.302 -1.681 -1.143 -1529 519 565 32
H24 1.145 -3.519 -0.407 1.130 -3.540 -0.416 -55 -147 -25 2

Sum of the work: 2816 meV. Energy above the relaxed shape: 2724 meV

# CCN(C)/C=C\CF

atom x y z x0 y0 z0 Fx Fy Fz work
C1 0.292 -1.954 1.565 0.292 -1.954 1.565 -35 -7 7 0
C2 -0.445 -0.632 1.739 -0.445 -0.632 1.739 22 -21 73 0
N3 -0.459 0.191 0.544 -0.459 0.191 0.544 158 149 -344 0
C4 -1.341 -0.243 -0.516 -1.341 -0.243 -0.516 -49 -23 -16 0
C5 0.641 0.964 0.301 0.641 0.964 0.301 1193 1089 -773 0
C6 1.190 1.571 -0.824 1.123 1.517 -0.835 -5062 -4108 -292 282
C7 0.627 1.360 -2.224 0.627 1.360 -2.224 798 668 608 0
F8 -0.458 2.218 -2.497 -0.458 2.218 -2.497 35 -69 73 0
H9 1.326 -1.777 1.274 1.326 -1.777 1.274 14 2 -5 0
H10 0.287 -2.520 2.496 0.287 -2.520 2.496 -2 13 -12 0
H11 -0.179 -2.567 0.797 -0.179 -2.567 0.797 10 4 -1 0
H12 0.017 -0.051 2.539 0.017 -0.051 2.539 -2 -3 -15 0
H13 -1.481 -0.816 2.031 -1.481 -0.816 2.031 18 15 -17 0
H14 -1.551 0.590 -1.182 -1.551 0.590 -1.182 -2 8 -4 0
H15 -2.278 -0.572 -0.069 -2.278 -0.572 -0.069 6 -1 0 0
H16 -0.935 -1.074 -1.102 -0.935 -1.074 -1.102 5 6 8 0
H17 1.181 1.192 1.214 1.181 1.192 1.214 -65 -85 131 0
H18 1.952 2.195 -0.694 1.952 2.195 -0.694 2941 2390 520 0
H19 1.405 1.624 -2.937 1.405 1.624 -2.937 -48 -37 -166 0
H20 0.279 0.355 -2.444 0.279 0.355 -2.444 66 7 226 0

Sum of the work: 282 meV. Energy above the relaxed shape: 269 meV